A relaxed molecule: computed positions (Å); atoms in the order of the SMILES, hydrogens last

C#CC/C(C[C@H]1CO1)=N\O:

19
C#CC/C(C[C@H]1CO1)=N\O
C -1.615 0.029 -2.828
C -1.120 0.604 -1.892
C -0.525 1.269 -0.733
C -0.741 0.453 0.517
C -0.032 -0.864 0.643
C 1.438 -0.675 0.898
C 2.436 -1.578 0.330
O 2.229 -0.277 -0.229
N -1.474 0.795 1.505
O -2.081 2.047 1.312
H -2.051 -0.460 -3.664
H 0.549 1.369 -0.899
H -0.954 2.259 -0.610
H -0.473 -1.420 1.470
H -0.164 -1.435 -0.278
H 1.691 -0.145 1.810
H 2.104 -2.397 -0.295
H 3.386 -1.711 0.831
H -2.601 2.138 2.113

Bonds of each atom but hydrogen, with their lengths:
C1: C2 1.205, H11 1.062
C2: C1 1.205, C3 1.463
C3: C2 1.463, C4 1.508, H12 1.091, H13 1.086
C4: C3 1.508, C5 1.501, N9 1.277
C5: C4 1.501, C6 1.504, H14 1.090, H15 1.092
C6: C5 1.504, C7 1.461, O8 1.433, H16 1.085
C7: C6 1.461, O8 1.431, H17 1.082, H18 1.082
O8: C6 1.433, C7 1.431
N9: C4 1.277, O10 1.405
O10: N9 1.405, H19 0.959

Angles: C1–C2–C3 178°, C2–C3–C4 111°, C3–C4–C5 118°, C3–C4–N9 125°, C5–C4–N9 116°, C4–C5–C6 111°, C5–C6–C7 122°, C5–C6–O8 116°, C7–C6–O8 59°, C6–C7–O8 59°, C6–O8–C7 61°, C4–N9–O10 112°

C4=N9 E: C5 and O10 on opposite sides